Computed isomers (gas phase, 298.15 K, machine-learned potential, ±1 kJ/mol)

C13H23N7OS:

isomer	ΔH relative to the lowest isomer listed (kJ/mol)
CS[C@H]([C@H]1NC[C@H]2C[C@H](C(N)=O)N[C@H]21)[C@@H](N)Cc1cn[nH]n1	0.0
CS[C@H]([C@H]1NC[C@@H]2C[C@H](C(N)=O)N[C@@H]21)[C@@H](N)Cc1cn[nH]n1	9.2
CS[C@H]([C@H]1NC[C@H]2C[C@H](C(N)=O)N[C@@H]21)[C@@H](N)Cc1cn[nH]n1	38.5
CS[C@H]([C@H]1NC[C@H]2C[C@@H](C(N)=O)N[C@@H]21)[C@H](N)Cc1cn[nH]n1	44.8

C9H18N4O4:

isomer	ΔH relative to the lowest isomer listed (kJ/mol)
NC[C@H]1N[C@H]([N+](=O)[O-])CC[C@]1(CCO)C(N)=O	0.0
NC[C@H]1N[C@@H]([N+](=O)[O-])CC[C@]1(CCO)C(N)=O	16.1
NC[C@H]1N[C@@H]([N+](=O)[O-])CC[C@@]1(CCO)C(N)=O	21.9
NC[C@H]1N[C@H]([N+](=O)[O-])CC[C@@]1(CCO)C(N)=O	23.4

C9H14O:

isomer	ΔH relative to the lowest isomer listed (kJ/mol)
C=CCC(=O)/C=C/CCC	0.0
C=CCC(=O)/C=C\CCC	7.6

C9H14O:

isomer	ΔH relative to the lowest isomer listed (kJ/mol)
C=C[C@H](O)/C=C/C1CCC1	0.0
C=C[C@H](O)/C=C\C1CCC1	7.2

C10H21NO2:

isomer	ΔH relative to the lowest isomer listed (kJ/mol)
COCN[C@H]1CCCCC[C@@H]1OC	0.0
COCN[C@H]1CCCCC[C@H]1OC	3.1

C8H8BFO3:

isomer	ΔH relative to the lowest isomer listed (kJ/mol)
OB(O)[C@H]1O[C@@H]1c1ccc(F)cc1	0.0
OB(O)[C@H]1O[C@H]1c1ccc(F)cc1	5.8